Proton affinities of Cc1ncccc1S(C)(=O)=O, calculated (gas phase, 298.15 K, machine-learned potential, ±0.5 kcal/mol)

| ion formed | atom | proton affinity (kcal/mol) |
| --- | --- | --- |
| Cc1[nH+]cccc1S(C)(=O)=O | N | 218.3 |
| Cc1ncccc1S(C)(=O)=[OH+] | O | 193.9 |